Reaction energies, calculated (isolated molecules, 298.15 K, ±0.019 to 0.04 eV)

reaction	reaction enthalpy (eV)
NC(=O)CCN=O + O -> N + O=NCCC(=O)O	0.050
NC(=O)CCN=O + ClCl -> NC(=O)CC(Cl)N=O + Cl	-1.159
NCC(CC(F)F)N=O + C -> CC(CC(F)F)N=O + CN	0.198
NCC(CC(F)F)N=O + ClCl -> NC(Cl)C(CC(F)F)N=O + Cl	-1.430
NCC(N=O)c1ccc(N)cc1 + ClCl -> NCC(N=O)c1ccc(N)cc1Cl + Cl	-1.266
NCC(N=O)c1ccc(N)cc1 + C -> Cc1ccc(N)cc1 + NCCN=O	0.242
NCCN=O + C -> CCN + CN=O	0.168
NCCN=O + ClCl -> NC(Cl)CN=O + Cl	-1.474
Nc1ccc(C(CCC(=O)O)N=O)cc1 + C -> CCCC(N=O)c1ccc(N)cc1 + O=CO	0.441
Nc1ccc(C(CCC(=O)O)N=O)cc1 + ClCl -> Nc1ccc(C(CCC(=O)O)N=O)c(Cl)c1 + Cl	-1.204
Nc1ccc(C(Cc2ccco2)N=O)cc1 + ClCl -> Nc1ccc(C(Cl)(Cc2ccco2)N=O)cc1 + Cl	-1.195
Nc1ccc(C(Cc2ccco2)N=O)cc1 + O[N+](=O)[O-] -> Nc1ccc(C(Cc2occc2[N+](=O)[O-])N=O)cc1 + O	-1.262